# Effects of one substituent, computed (isolated molecules, 298.15 K, from a machine-learned potential, ±0.6 kcal/mol)

## Deprotonation enthalpy

substituent      molecule                        product                         deprotonation enthalpy (kcal/mol)
vinyl            C=Cc1ccc2nc(C=C)[nH]c2c1        C=Cc1ccc2nc(C=C)[n-]c2c1        335.5
fluoro           C=Cc1nc2ccc(F)cc2[nH]1          C=Cc1nc2ccc(F)cc2[n-]1          335.0
hydroxy          C=Cc1nc2ccc(O)cc2[nH]1          C=Cc1nc2ccc(O)cc2[n-]1          338.4
benzyl           C=Cc1nc2ccc(Cc3ccccc3)cc2[nH]1  C=Cc1nc2ccc(Cc3ccccc3)cc2[n-]1  336.9
isopropyl        C=Cc1nc2ccc(C(C)C)cc2[nH]1      C=Cc1nc2ccc(C(C)C)cc2[n-]1      338.8
trifluoromethyl  C=Cc1nc2ccc(C(F)(F)F)cc2[nH]1   C=Cc1nc2ccc(C(F)(F)F)cc2[n-]1   329.7
cyano            C=Cc1nc2ccc(C#N)cc2[nH]1        C=Cc1nc2ccc(C#N)cc2[n-]1        326.1
methoxy          C=Cc1nc2ccc(OC)cc2[nH]1         C=Cc1nc2ccc(OC)cc2[n-]1         338.9
carboxy          C=Cc1nc2ccc(C(=O)O)cc2[nH]1     C=Cc1nc2ccc(C(=O)O)cc2[n-]1     330.5
ethynyl          C#Cc1ccc2nc(C=C)[nH]c2c1        C#Cc1ccc2nc(C=C)[n-]c2c1        333.5
formyl           C=Cc1nc2ccc(C=O)cc2[nH]1        C=Cc1nc2ccc(C=O)cc2[n-]1        328.7
hydroxymethyl    C=Cc1nc2ccc(CO)cc2[nH]1         C=Cc1nc2ccc(CO)cc2[n-]1         334.6

substituent    molecule              product                  deprotonation enthalpy (kcal/mol)
carboxymethyl  O=C(O)CCC(O)c1ccccc1  O=C(O)CCC([O-])c1ccccc1  362.5
hydroxy        OCC(O)c1ccccc1        [O-]C(CO)c1ccccc1        356.6
H              CC(O)c1ccccc1         CC([O-])c1ccccc1         368.8
carbamoyl      NC(=O)CC(O)c1ccccc1   NC(=O)CC([O-])c1ccccc1   351.5
formyl         O=CCC(O)c1ccccc1      O=CCC([O-])c1ccccc1      359.4
methoxymethyl  COCCC(O)c1ccccc1      COCCC([O-])c1ccccc1      367.1

## Proton affinity

substituent        molecule         product              proton affinity (kcal/mol)
fluoro             O=CCOCF          O=CC[OH+]CF          183.6
hydroxy            O=CCOCO          O=CC[OH+]CO          191.9
dimethylphosphino  CP(C)COCC=O      CP(C)C[OH+]CC=O      197.9
bromo              O=CCOCBr         O=CC[OH+]CBr         184.4
benzyl             O=CCOCCc1ccccc1  O=CC[OH+]CCc1ccccc1  201.9
methylthio         CSCOCC=O         CSC[OH+]CC=O         194.8
H                  COCC=O           C[OH+]CC=O           192.1
vinyl              C=CCOCC=O        C=CC[OH+]CC=O        196.8
isopropyl          CC(C)COCC=O      CC(C)C[OH+]CC=O      197.7
hydroxymethyl      O=CCOCCO         O=CC[OH+]CCO         198.8
mercapto           O=CCOCS          O=CC[OH+]CS          191.1
ethyl              CCCOCC=O         CCC[OH+]CC=O         197.6